**Geometry and vibrations of COCCCC#N, C5H9NO (calculated, gas phase, Å, at the energy minimum)**

16
COCCCC#N C5H9NO
C -1.22 1.14 -1.76
O -1.06 0.39 -0.57
C 0.03 -0.50 -0.67
C 0.17 -1.21 0.65
C 0.43 -0.24 1.81
C 1.67 0.51 1.61
N 2.66 1.08 1.43
H -0.33 1.73 -1.97
H -1.42 0.48 -2.61
H -2.07 1.80 -1.61
H -0.15 -1.23 -1.47
H 0.95 0.05 -0.91
H -0.74 -1.76 0.87
H 0.99 -1.93 0.59
H -0.39 0.47 1.88
H 0.49 -0.77 2.75

Harmonic vibrations (cm^-1): 45, 97, 148, 176, 235, 292, 349, 372, 492, 581, 774, 865, 922, 945, 1062, 1081, 1112, 1174, 1188, 1205, 1250, 1258, 1316, 1363, 1389, 1434, 1478, 1484, 1486, 1501, 1514, 1532, 2296, 2988, 3001, 3025, 3059, 3063, 3078, 3113, 3130, 3145
Zero-point energy: 359 kJ/mol
Entropy at 298.15 K (vibrations below 60 cm^-1 counted as 60): 370.8 J/(mol K)
Rotational constants (GHz): 4.469, 1.529, 1.306